Calculated bonds broken and formed (isolated molecules, 298.15 K, bond dissociation enthalpies in kJ/mol, ±1.8 kJ/mol)

CCON=O + O (water) → CCO (ethanol) + O=NO
Broken: C-O in CCON=O 251, O-H in O (water) 496
Formed: C-O in CCO (ethanol) 393, O-H in O=NO 330
ΔH = 747 - 723 = 24 kJ/mol